Bond lengths and angles (calculated, isolated molecules, atoms numbered as in the SMILES, hydrogens last):

C[C@]1(Cl)[C@H](C(=O)O)CCC[C@@H]([C@](O)(F)S(N)(=O)=O)[C@H]1C(F)(F)F

| bond | length (Å) |
| --- | --- |
| C1-C2 | 1.530 |
| C2-Cl3 | 1.815 |
| C2-C4 | 1.543 |
| C4-C5 | 1.515 |
| C5=O6 | 1.204 |
| C5-O7 | 1.346 |
| C4-C8 | 1.541 |
| C8-C9 | 1.526 |
| C9-C10 | 1.537 |
| C10-C11 | 1.531 |
| C11-C12 | 1.533 |
| C12-O13 | 1.361 |
| C12-F14 | 1.374 |
| C12-S15 | 1.860 |
| S15-N16 | 1.628 |
| S15=O17 | 1.434 |
| S15=O18 | 1.427 |
| C11-C19 | 1.552 |
| C19-C20 | 1.529 |
| C20-F21 | 1.340 |
| C20-F22 | 1.342 |
| C20-F23 | 1.331 |
| C19-C2 | 1.555 |

| angle | value (degrees) |
| --- | --- |
| C1-C2-Cl3 | 105.0 |
| C1-C2-C4 | 113.8 |
| C1-C2-C19 | 108.8 |
| Cl3-C2-C4 | 105.7 |
| Cl3-C2-C19 | 108.1 |
| C4-C2-C19 | 114.8 |
| C2-C4-C5 | 111.0 |
| C2-C4-C8 | 115.8 |
| C5-C4-C8 | 107.3 |
| C4-C5-O6 | 125.7 |
| C4-C5-O7 | 111.7 |
| O6-C5-O7 | 122.5 |
| C4-C8-C9 | 113.6 |
| C8-C9-C10 | 116.6 |

C[C@]1(Cl)[C@@H](C(=O)O)CCC[C@@H]([C@](O)(F)S(N)(=O)=O)[C@@H]1C(F)(F)F

| bond | length (Å) |
| --- | --- |
| C1-C2 | 1.532 |
| C2-Cl3 | 1.807 |
| C2-C4 | 1.546 |
| C4-C5 | 1.517 |
| C5=O6 | 1.201 |
| C5-O7 | 1.351 |
| C4-C8 | 1.527 |
| C8-C9 | 1.521 |
| C9-C10 | 1.526 |
| C10-C11 | 1.532 |
| C11-C12 | 1.532 |
| C12-O13 | 1.363 |
| C12-F14 | 1.370 |
| C12-S15 | 1.854 |
| S15-N16 | 1.653 |
| S15=O17 | 1.426 |
| S15=O18 | 1.424 |
| C11-C19 | 1.567 |
| C19-C20 | 1.532 |
| C20-F21 | 1.336 |
| C20-F22 | 1.336 |
| C20-F23 | 1.344 |
| C19-C2 | 1.558 |

| angle | value (degrees) |
| --- | --- |
| C1-C2-Cl3 | 104.1 |
| C1-C2-C4 | 110.2 |
| C1-C2-C19 | 110.6 |
| Cl3-C2-C4 | 110.3 |
| Cl3-C2-C19 | 106.3 |
| C4-C2-C19 | 114.8 |
| C2-C4-C5 | 110.4 |
| C2-C4-C8 | 116.9 |
| C5-C4-C8 | 107.2 |
| C4-C5-O6 | 125.7 |
| C4-C5-O7 | 111.8 |
| O6-C5-O7 | 122.5 |
| C4-C8-C9 | 116.1 |
| C8-C9-C10 | 114.6 |